Computed conformers (isolated molecules, atoms numbered as in the SMILES, hydrogens last, ±0.4 kJ/mol):

**C=CC(=S)Cc1ccncc1**

conformer	shape	ΔE (kJ/mol)
1	C1-C2-C3-S4 179°; C2-C3-C5-C6 74°; C3-C5-C6-C7 -131°	0.00
2	C1-C2-C3-S4 5°; C2-C3-C5-C6 -67°; C3-C5-C6-C7 -64°	4.34
3	C1-C2-C3-S4 -2°; C2-C3-C5-C6 65°; C3-C5-C6-C7 -113°	4.38

**C=CCC(=S)C(C)=O**

conformer	shape	ΔE (kJ/mol)
1	C1-C2-C3-C4 111°; C2-C3-C4-S5 -108°; C3-C4-C6-C7 -174°	0.00
2	C1-C2-C3-C4 110°; C2-C3-C4-S5 -111°; C3-C4-C6-C7 -168°	0.03
3	C1-C2-C3-C4 103°; C2-C3-C4-S5 99°; C3-C4-C6-C7 157°	0.20

**C=CCC(=S)C(C)C**

conformer	shape	ΔE (kJ/mol)
1	C1-C2-C3-C4 -112°; C2-C3-C4-S5 -104°; C3-C4-C6-C7 -121°	0.00
2	C1-C2-C3-C4 -115°; C2-C3-C4-S5 110°; C3-C4-C6-C7 131°	2.64
3	C1-C2-C3-C4 -113°; C2-C3-C4-S5 116°; C3-C4-C6-C7 -124°	2.73
4	C1-C2-C3-C4 -124°; C2-C3-C4-S5 -74°; C3-C4-C6-C7 70°	3.09

**C=CCC(=S)C1CC1**

conformer	shape	ΔE (kJ/mol)
1	C1-C2-C3-C4 -116°; C2-C3-C4-S5 -108°; C3-C4-C6-C7 -147°	0.00
2	C1-C2-C3-C4 117°; C2-C3-C4-S5 -111°; C3-C4-C6-C7 -142°	2.50
3	C1-C2-C3-C4 -19°; C2-C3-C4-S5 109°; C3-C4-C6-C7 -43°	29.98

**C=CCC(=S)Cc1ccc(Cl)cc1**

conformer	shape	ΔE (kJ/mol)
1	C1-C2-C3-C4 117°; C2-C3-C4-S5 108°; C3-C4-C6-C7 -67°; C4-C6-C7-C8 -68°	0.00
2	C1-C2-C3-C4 -114°; C2-C3-C4-S5 -101°; C3-C4-C6-C7 74°; C4-C6-C7-C8 -106°	0.28
3	C1-C2-C3-C4 -121°; C2-C3-C4-S5 -76°; C3-C4-C6-C7 -59°; C4-C6-C7-C8 -70°	2.55
4	C1-C2-C3-C4 14°; C2-C3-C4-S5 -105°; C3-C4-C6-C7 75°; C4-C6-C7-C8 -105°	3.90
5	C1-C2-C3-C4 14°; C2-C3-C4-S5 -105°; C3-C4-C6-C7 68°; C4-C6-C7-C8 71°	3.92

**C=CCC(=S)Cc1ccncc1**

conformer	shape	ΔE (kJ/mol)
1	C1-C2-C3-C4 -118°; C2-C3-C4-S5 -108°; C3-C4-C6-C7 68°; C4-C6-C7-C8 -111°	0.00
2	C1-C2-C3-C4 115°; C2-C3-C4-S5 103°; C3-C4-C6-C7 -68°; C4-C6-C7-C8 112°	0.08
3	C1-C2-C3-C4 -115°; C2-C3-C4-S5 -103°; C3-C4-C6-C7 74°; C4-C6-C7-C8 73°	0.23
4	C1-C2-C3-C4 14°; C2-C3-C4-S5 -104°; C3-C4-C6-C7 71°; C4-C6-C7-C8 69°	3.85
5	C1-C2-C3-C4 -108°; C2-C3-C4-S5 113°; C3-C4-C6-C7 -69°; C4-C6-C7-C8 -69°	4.28